**Deprotonation enthalpies (calculated, gas phase, 298.15 K, from a machine-learned potential, ±2 kJ/mol)**

**O=[N+]([O-])C1CCC1**

ion formed: atom | deprotonation enthalpy (kJ/mol)
- O=[N+]([O-])[C-]1CCC1: C | 1499.9

**O=[N+]([O-])C1CCC1CO**

- O=[N+]([O-])[C-]1CCC1CO: C | 1450.1
- O=[N+]([O-])C1CCC1C[O-]: O | 1519.0

**OB(O)C1CCC1F**

- [O-]B(O)C1CCC1F: O | 1484.6

**OCC1CCC1B(O)O**

- [O-]B(O)C1CCC1CO: O | 1452.2